# Bond strengths (computed, isolated molecules, 298.15 K, from a machine-learned potential, ±2 kJ/mol)

## C#Cc1cccc2cc(CC)[nH]c12

bond	radicals formed	bond dissociation enthalpy (kJ/mol)
C-C	C#Cc1cccc2cc([CH2])[nH]c12 + methyl radical ([CH3])	313
C-H	C#Cc1cccc2cc([CH]C)[nH]c12 + hydrogen atom ([H])	355
N-H	C#Cc1cccc2c1[N]C(CC)=C2 + hydrogen atom ([H])	393
C-H	C#Cc1cccc2cc(C[CH2])[nH]c12 + hydrogen atom ([H])	424
C-C	C#Cc1cccc2c[c][nH]c12 + ethyl radical ([CH2]C)	462
C-H	C#Cc1cc[c]c2cc(CC)[nH]c12 + hydrogen atom ([H])	473
C-H	C#Cc1c[c]cc2cc(CC)[nH]c12 + hydrogen atom ([H])	473
C-H	C#Cc1[c]ccc2cc(CC)[nH]c12 + hydrogen atom ([H])	478
C-H	C#Cc1cccc2[c]c(CC)[nH]c12 + hydrogen atom ([H])	501
C-H	[C]#Cc1cccc2cc(CC)[nH]c12 + hydrogen atom ([H])	526
C-C	[C]#C + CCc1cc2ccc[c]c2[nH]1	596

## C#Cc1cccc2cc(CO)[nH]c12

bond	radicals formed	bond dissociation enthalpy (kJ/mol)
C-O	C#Cc1cccc2cc([CH2])[nH]c12 + hydroxyl radical ([OH])	331
C-H	C#Cc1cccc2cc([CH]O)[nH]c12 + hydrogen atom ([H])	345
N-H	C#Cc1cccc2c1[N]C(CO)=C2 + hydrogen atom ([H])	389
O-H	C#Cc1cccc2cc(C[O])[nH]c12 + hydrogen atom ([H])	442
C-C	C#Cc1cccc2c[c][nH]c12 + [CH2]O	451
C-H	C#Cc1c[c]cc2cc(CO)[nH]c12 + hydrogen atom ([H])	474
C-H	C#Cc1cc[c]c2cc(CO)[nH]c12 + hydrogen atom ([H])	474
C-H	C#Cc1[c]ccc2cc(CO)[nH]c12 + hydrogen atom ([H])	478
C-H	C#Cc1cccc2[c]c(CO)[nH]c12 + hydrogen atom ([H])	502
C-H	[C]#Cc1cccc2cc(CO)[nH]c12 + hydrogen atom ([H])	530
C-C	[C]#C + OCc1cc2ccc[c]c2[nH]1	596

## C#Cc1cccc2cc(Cc3ccccc3)[nH]c12

bond	radicals formed	bond dissociation enthalpy (kJ/mol)
C-H	C#Cc1cccc2cc([CH]c3ccccc3)[nH]c12 + hydrogen atom ([H])	335
C-C	C#Cc1cccc2cc([CH2])[nH]c12 + phenyl radical ([c]1ccccc1)	370
N-H	C#Cc1cccc2c1[N]C(Cc1ccccc1)=C2 + hydrogen atom ([H])	394
C-C	C#Cc1cccc2c[c][nH]c12 + benzyl radical ([CH2]c1ccccc1)	417
C-H	C#Cc1cccc2cc(Cc3c[c]ccc3)[nH]c12 + hydrogen atom ([H])	471
C-H	C#Cc1cccc2cc(Cc3[c]cccc3)[nH]c12 + hydrogen atom ([H])	471
C-H	C#Cc1cccc2cc(Cc3cc[c]cc3)[nH]c12 + hydrogen atom ([H])	472
C-H	C#Cc1cc[c]c2cc(Cc3ccccc3)[nH]c12 + hydrogen atom ([H])	473
C-H	C#Cc1c[c]cc2cc(Cc3ccccc3)[nH]c12 + hydrogen atom ([H])	473
C-H	C#Cc1[c]ccc2cc(Cc3ccccc3)[nH]c12 + hydrogen atom ([H])	478
C-H	C#Cc1cccc2[c]c(Cc3ccccc3)[nH]c12 + hydrogen atom ([H])	502
C-H	[C]#Cc1cccc2cc(Cc3ccccc3)[nH]c12 + hydrogen atom ([H])	527
C-C	[C]#C + [c]1cccc2cc(Cc3ccccc3)[nH]c12	596

## C#Cc1cccc2cc(F)[nH]c12

bond	radicals formed	bond dissociation enthalpy (kJ/mol)
N-H	C#Cc1cccc2c1[N]C(F)=C2 + hydrogen atom ([H])	373
C-H	C#Cc1c[c]cc2cc(F)[nH]c12 + hydrogen atom ([H])	474
C-H	C#Cc1cc[c]c2cc(F)[nH]c12 + hydrogen atom ([H])	475
C-H	C#Cc1[c]ccc2cc(F)[nH]c12 + hydrogen atom ([H])	479
C-H	C#Cc1cccc2[c]c(F)[nH]c12 + hydrogen atom ([H])	510
C-H	[C]#Cc1cccc2cc(F)[nH]c12 + hydrogen atom ([H])	533
C-F	C#Cc1cccc2c[c][nH]c12 + fluorine atom ([F])	543
C-C	[C]#C + Fc1cc2ccc[c]c2[nH]1	596

## C#Cc1cccc2cc(N(C)C)[nH]c12

bond	radicals formed	bond dissociation enthalpy (kJ/mol)
C-N	C#Cc1cccc2cc([N]C)[nH]c12 + methyl radical ([CH3])	262
N-H	C#Cc1cccc2c1[N]C(N(C)C)=C2 + hydrogen atom ([H])	351
C-H	C#Cc1cccc2cc(N([CH2])C)[nH]c12 + hydrogen atom ([H])	381
C-N	C#Cc1cccc2c[c][nH]c12 + C[N]C	431
C-H	C#Cc1c[c]cc2cc(N(C)C)[nH]c12 + hydrogen atom ([H])	473
C-H	C#Cc1cc[c]c2cc(N(C)C)[nH]c12 + hydrogen atom ([H])	473
C-H	C#Cc1[c]ccc2cc(N(C)C)[nH]c12 + hydrogen atom ([H])	478
C-H	C#Cc1cccc2[c]c(N(C)C)[nH]c12 + hydrogen atom ([H])	502
C-H	[C]#Cc1cccc2cc(N(C)C)[nH]c12 + hydrogen atom ([H])	523
C-C	[C]#C + CN(C)c1cc2ccc[c]c2[nH]1	597

## C#Cc1cccc2cc(N)[nH]c12

bond	radicals formed	bond dissociation enthalpy (kJ/mol)
N-H	C#Cc1cccc2cc([NH])[nH]c12 + hydrogen atom ([H])	336
N-H	C#Cc1cccc2c1[N]C(N)=C2 + hydrogen atom ([H])	358
C-N	C#Cc1cccc2c[c][nH]c12 + amino radical ([NH2])	460
C-H	C#Cc1c[c]cc2cc(N)[nH]c12 + hydrogen atom ([H])	473
C-H	C#Cc1cc[c]c2cc(N)[nH]c12 + hydrogen atom ([H])	473
C-H	C#Cc1[c]ccc2cc(N)[nH]c12 + hydrogen atom ([H])	478
C-H	C#Cc1cccc2[c]c(N)[nH]c12 + hydrogen atom ([H])	504
C-H	[C]#Cc1cccc2cc(N)[nH]c12 + hydrogen atom ([H])	525
C-C	[C]#C + Nc1cc2ccc[c]c2[nH]1	596